**Geometry of C=C/C=C\N(C)CCF, C7H12FN, computed (isolated molecules, Å, at the energy minimum)**

Rotational constants (GHz): 3.129, 0.763, 0.732

21
C7H12FN
H 0.5245 -2.4319 -1.6262
H -1.3749 -2.1037 -0.4984
H -0.1779 2.8660 3.1515
F -0.6176 -0.5190 -2.9494
C 0.9261 -1.4436 -1.3996
H -1.6354 0.8807 1.3443
H 2.0470 0.0225 0.2837
N 0.3184 -0.9643 -0.1782
C -1.1069 -1.1591 -0.0302
C 0.5543 1.0028 1.3391
C 0.7265 -0.5427 -2.5980
H -1.7001 -0.3704 -0.4996
H 1.0244 0.4808 -2.3705
H 2.0013 -1.5516 -1.2366
H 1.3535 1.5958 1.7675
C -0.7781 1.3737 1.7776
C -0.9988 2.3341 2.6885
H -1.3542 -1.2133 1.0280
H 1.2878 -0.9091 -3.4580
C 0.9806 0.0476 0.4791
H -2.0006 2.6048 2.9854